Calculated heats of reaction (gas phase, 298.15 K, ±0.5 kcal/mol)

reaction: reaction enthalpy (kcal/mol)
CCCC1CCC1 + methylamine, CN -> NCCCC1CCC1 + methane, C: -4.4
NCCCC1(Cl)CCC1 + hydrogen chloride, Cl -> NCCCC1CCC1 + chlorine, ClCl: 33.9
NC(Cl)CCC1CCC1 + hydrogen chloride, Cl -> NCCCC1CCC1 + chlorine, ClCl: 36.8
methylcyclobutane, CC1CCC1 + CCCN -> NCCCC1CCC1 + methane, C: -2.9
NCCCC(O)CO -> NCCCC1CO1 + water, O: 24.8
CCCC1CO1 + methylamine, CN -> NCCCC1CO1 + methane, C: -5.4
methyloxirane, CC1CO1 + CCCN -> NCCCC1CO1 + methane, C: -3.7
NCCC(Cl)C1CO1 + hydrogen chloride, Cl -> NCCCC1CO1 + chlorine, ClCl: 30.7
1-butanol, CCCCO + ethylamine, CCN -> NCCCCCO + methane, C: -4.2
NCCCCC=O + hydrogen, [H][H] -> NCCCCCO: -17.3
NCCCCC(O)Cl + hydrogen chloride, Cl -> NCCCCCO + chlorine, ClCl: 33.5
CCCCCO + methylamine, CN -> NCCCCCO + methane, C: -6.1
NCC(Cl)CCCl + hydrogen chloride, Cl -> NCCCCCl + chlorine, ClCl: 32.7
CCCN + chloroethane, CCCl -> NCCCCCl + methane, C: -3.0
CCCCN + chloromethane, CCl -> NCCCCCl + methane, C: -5.1
C=CCCN + hydrogen chloride, Cl -> NCCCCCl: -14.5
CCCCN + methylamine, CN -> NCCCCN + methane, C: -4.2
NCCCC(N)Cl + hydrogen chloride, Cl -> NCCCCN + chlorine, ClCl: 37.4
NCCC(Cl)CN + hydrogen chloride, Cl -> NCCCCN + chlorine, ClCl: 33.9
CCCN + ethylamine, CCN -> NCCCCN + methane, C: -2.3
NCCC(Cl)Cc1ccccc1 + hydrogen chloride, Cl -> NCCCCc1ccccc1 + chlorine, ClCl: 32.8
NCCCCc1cccc([N+](=O)[O-])c1 + water, O -> NCCCCc1ccccc1 + nitric acid, O[N+](=O)[O-]: 31.1
NCCCC(Cl)c1ccccc1 + hydrogen chloride, Cl -> NCCCCc1ccccc1 + chlorine, ClCl: 30.4
NCCCCc1ccc([N+](=O)[O-])cc1 + water, O -> NCCCCc1ccccc1 + nitric acid, O[N+](=O)[O-]: 31.3
NCCC(F)Cl + hydrogen chloride, Cl -> NCCCF + chlorine, ClCl: 32.0
CCCN + fluoromethane, CF -> NCCCF + methane, C: -6.5
CCCF + methylamine, CN -> NCCCF + methane, C: -4.7
NCC(Cl)CF + hydrogen chloride, Cl -> NCCCF + chlorine, ClCl: 30.7
CCCN + methylamine, CN -> NCCCN + methane, C: -5.0
NCC(Cl)CN + hydrogen chloride, Cl -> NCCCN + chlorine, ClCl: 32.7
NCCC(N)Cl + hydrogen chloride, Cl -> NCCCN + chlorine, ClCl: 36.8
2 ethylamine, CCN -> NCCCN + methane, C: -3.1